Calculated vibrations (isolated molecules, harmonic)

CCO[C@H]1CCC[C@H](/C=N\O)S1, C8H15NO2S:

Vibrational wavenumbers, cm⁻¹: 21, 38, 64, 96, 120, 176, 199, 230, 250, 270, 294, 353, 379, 401, 424, 469, 493, 574, 595, 627, 703, 787, 826, 850, 873, 891, 906, 920, 941, 979, 1027, 1052, 1094, 1114, 1121, 1142, 1155, 1191, 1195, 1222, 1237, 1292, 1303, 1306, 1335, 1341, 1343, 1378, 1386, 1396, 1399, 1406, 1439, 1475, 1485, 1493, 1497, 1510, 1534, 1704, 2997, 3007, 3028, 3043, 3048, 3049, 3053, 3078, 3088, 3096, 3101, 3130, 3134, 3171, 3846
Zero-point energy: 6.273 eV
Entropy at 298.15 K (vibrations below 60 cm^-1 counted as 60): 475.1 J/(mol K)
Rotational constants (GHz): 1.070, 0.536, 0.462

CCO[C@H]1CCC[C@@H](/C=N/O)S1, C8H15NO2S:

Vibrational wavenumbers, cm⁻¹: 38, 56, 79, 100, 139, 178, 193, 243, 254, 272, 287, 332, 373, 395, 419, 434, 492, 516, 567, 613, 696, 737, 826, 842, 855, 905, 943, 954, 982, 988, 999, 1048, 1083, 1110, 1130, 1142, 1167, 1187, 1191, 1221, 1255, 1279, 1300, 1307, 1309, 1328, 1342, 1380, 1393, 1400, 1407, 1438, 1442, 1476, 1488, 1494, 1503, 1509, 1535, 1694, 2999, 3004, 3031, 3044, 3048, 3050, 3054, 3078, 3082, 3089, 3100, 3128, 3133, 3148, 3844
Zero-point energy: 6.267 eV
Entropy at 298.15 K (vibrations below 60 cm^-1 counted as 60): 472.9 J/(mol K)
Rotational constants (GHz): 0.836, 0.735, 0.508

CCO[C@H]1CCC[C@@H](/C=N\O)S1, C8H15NO2S:

Vibrational wavenumbers, cm⁻¹: 21, 42, 62, 106, 138, 193, 202, 235, 248, 274, 311, 365, 394, 415, 443, 462, 511, 582, 599, 641, 703, 791, 803, 840, 850, 893, 900, 916, 959, 967, 984, 1027, 1081, 1105, 1118, 1131, 1142, 1175, 1196, 1220, 1260, 1288, 1303, 1321, 1331, 1331, 1361, 1378, 1385, 1394, 1399, 1407, 1422, 1475, 1488, 1498, 1500, 1505, 1519, 1695, 3029, 3035, 3035, 3044, 3046, 3048, 3084, 3089, 3091, 3098, 3098, 3122, 3132, 3206, 3849
Zero-point energy: 6.280 eV
Entropy at 298.15 K (vibrations below 60 cm^-1 counted as 60): 470.4 J/(mol K)
Rotational constants (GHz): 1.253, 0.543, 0.471

C=CC/C=C/C(=O)OC[N+](=O)[O-], C7H9NO4:

Vibrational wavenumbers, cm⁻¹: 31, 41, 48, 64, 101, 128, 156, 212, 241, 335, 346, 356, 414, 485, 561, 571, 665, 681, 733, 757, 840, 896, 918, 929, 946, 955, 1011, 1024, 1042, 1110, 1136, 1149, 1190, 1255, 1304, 1308, 1323, 1333, 1368, 1387, 1413, 1455, 1474, 1476, 1641, 1698, 1706, 1808, 3023, 3059, 3123, 3145, 3155, 3166, 3204, 3214, 3240
Zero-point energy: 4.361 eV
Entropy at 298.15 K (vibrations below 60 cm^-1 counted as 60): 469.0 J/(mol K)
Rotational constants (GHz): 2.647, 0.347, 0.337

C=CC/C=C\C(=O)OC[N+](=O)[O-], C7H9NO4:

Vibrational wavenumbers, cm⁻¹: 19, 36, 44, 66, 90, 101, 197, 210, 294, 329, 362, 410, 433, 469, 570, 596, 633, 710, 730, 742, 832, 890, 914, 918, 938, 963, 1011, 1021, 1036, 1109, 1138, 1146, 1191, 1246, 1283, 1306, 1313, 1323, 1383, 1410, 1444, 1455, 1475, 1487, 1641, 1683, 1696, 1800, 3062, 3124, 3124, 3144, 3162, 3166, 3204, 3213, 3238
Zero-point energy: 4.372 eV
Entropy at 298.15 K (vibrations below 60 cm^-1 counted as 60): 467.0 J/(mol K)
Rotational constants (GHz): 2.054, 0.424, 0.385

NC[C@H](C=O)/C=C\c1ccc(N)cc1, C11H14N2O:

Vibrational wavenumbers, cm⁻¹: 25, 41, 58, 100, 134, 140, 178, 228, 254, 291, 293, 315, 321, 386, 418, 427, 468, 487, 553, 609, 617, 654, 692, 726, 762, 784, 831, 843, 851, 866, 884, 932, 960, 977, 998, 1018, 1032, 1072, 1087, 1099, 1146, 1155, 1190, 1202, 1217, 1234, 1272, 1311, 1323, 1336, 1358, 1373, 1406, 1436, 1438, 1468, 1507, 1558, 1624, 1656, 1659, 1674, 1686, 1771, 2936, 3000, 3057, 3080, 3134, 3155, 3169, 3174, 3185, 3200, 3510, 3568, 3594, 3672
Zero-point energy: 6.375 eV
Entropy at 298.15 K (vibrations below 60 cm^-1 counted as 60): 489.8 J/(mol K)
Rotational constants (GHz): 1.402, 0.320, 0.288